## Electron affinities of radicals (computed, gas phase, 298.15 K, machine-learned potential, ±0.5 kcal/mol)

| radical | anion | electron affinity (kcal/mol) |
| --- | --- | --- |
| CCN(C)C(=O)[CH]C1CC1 | CCN(C)C(=O)[CH-]C1CC1 | 31.6 |
| CCN(C)C(=O)[CH]C(C)C | CCN(C)C(=O)[CH-]C(C)C | 34.9 |
| CCN(C)C(=O)[CH]Cc1ccccc1 | CCN(C)C(=O)[CH-]Cc1ccccc1 | 39.1 |
| CCN(C)C(=O)[CH]CO | CCN(C)C(=O)[CH-]CO | 42.5 |
| CCN(C)C(=O)[CH]CCO | CCN(C)C(=O)[CH-]CCO | 43.6 |
| CCN(C)C(=O)CCC[O] | CCN(C)C(=O)CCC[O-] | 44.2 |
| CCN(C)C(=O)CC[O] | CCN(C)C(=O)CC[O-] | 52.9 |
| CCN(C)C(=O)[CH]C(N)=O | CCN(C)C(=O)[CH-]C(N)=O | 57.2 |
| CCN(C)C(=O)[CH]C(F)(F)F | CCN(C)C(=O)[CH-]C(F)(F)F | 58.0 |
| CCN(C)C(=O)[CH]C=O | CCN(C)C(=O)[CH-]C=O | 60.6 |
| CCN(C)C(=O)CC([NH])=O | CCN(C)C(=O)CC([NH-])=O | 73.2 |